Computed torsional profiles (isolated molecules, the rest relaxed at each angle, atoms numbered as in the SMILES, hydrogens last, ±0.4 kJ/mol)

O=C1NC(=O)[C@@H](Cc2ccccc2)N1:

C6-C7-C8-C9 angle (degrees): energy (kJ/mol)
-120: 2
-60: 7
0: 8
60: 2
120: 7
180: 8

COC(=O)[C@@H]1NC(=O)NC1=O:

O2-C3-C5-N6 angle (degrees): energy (kJ/mol)
-120: 8
-60: 12
0: 9
60: 7
120: 10
180: 0

SC1=NNCC1:

H7-S1-C2-N3 angle (degrees): energy (kJ/mol)
-120: 8
-60: 11
0: 0
60: 11
120: 8
180: 4